**Proton affinities, computed (gas phase, 298.15 K, ±2 kJ/mol)**

CCOC1CC1C=O

ion formed: atom | proton affinity (kJ/mol)
CCOC1CC1C=[OH+]: O | 860
CC[OH+]C1CC1C=O: O | 857

CCOC1CC1N

CCOC1CC1[NH3+]: N | 930

CCOC1CC1OCC

CCOC1CC1[OH+]CC: O | 850

CCOC1CCC(O)N1

CCOC1CCC(O)[NH2+]1: N | 928

CCOC1CCC1

CC[OH+]C1CCC1: O | 835

CCOC1CCCC1C

CC[OH+]C1CCCC1C: O | 851

CCOC1CCCCC1

CC[OH+]C1CCCCC1: O | 852